Reaction energies, calculated (isolated molecules, 298.15 K, ±0.7 kcal/mol):

reaction                                                      type                                                 heat of reaction (kcal/mol)  Gibbs energy of reaction (kcal/mol)
CC(=O)c1csc(C(N)=O)n1 + ClCl -> CC(=O)c1nc(C(N)=O)sc1Cl + Cl  chlorination of the aromatic ring                    -22.0                        -21.4
CC(=O)c1csc(C(N)=O)n1 + C#N -> CC(O)(C#N)c1csc(C(N)=O)n1      addition of hydrogen cyanide to the carbonyl group   -7.1                         4.6
COC(=O)CN(C)C(=O)CSC + OO -> COC(=O)CN(C)C(=O)CS(C)=O + O     oxidation of the sulfur atom with hydrogen peroxide  -52.5                        -50.6
COC(=O)CN(C)C(=O)CSC + C -> COC(=O)CN(C)C(C)=O + CSC          exchange of groups with methane                      3.4                          0.9
COC(O)C(=O)OCC(C)(C)C + ClCl -> CC(C)(C)COC(=O)C(O)OCCl + Cl  chlorination of a saturated carbon                   -31.8                        -30.6
COC(O)C(=O)OCC(C)(C)C + C -> CC(C)(C)COC=O + COC(C)O          exchange of groups with methane                      4.9                          2.6
CC(=O)NCC=CC[N+](=O)[O-] + C -> CC + O=CNCC=CC[N+](=O)[O-]    exchange of groups with methane                      9.2                          8.4
CC(=O)NCC=CC[N+](=O)[O-] + Cl -> CC(=O)NCC(Cl)CC[N+](=O)[O-]  addition of hydrogen chloride to the C=C bond        -19.2                        -7.8